Proton affinities of C=CN1CCN(CC)CC1 (computed, isolated molecules, 298.15 K, from a machine-learned potential, ±0.5 kcal/mol):

| ion formed | atom | proton affinity (kcal/mol) |
| --- | --- | --- |
| C=CN1CC[NH+](CC)CC1 | N | 230.0 |
| C=C[NH+]1CCN(CC)CC1 | N | 224.1 |